**Deprotonation enthalpies of ON=Cn1ncnn1 (computed, isolated molecules, 298.15 K, machine-learned potential, ±1.9 kJ/mol)**

| ion formed | atom | deprotonation enthalpy (kJ/mol) |
| --- | --- | --- |
| [O-]N=Cn1ncnn1 | O | 1433 |